Computed reaction enthalpies from bond strengths (isolated molecules, 298.15 K, bond dissociation enthalpies in kcal/mol, ±0.5 kcal/mol)

O=C(O)CCC(=O)CC1CO1 + hydrogen bromide, Br -> O=C(O)Br + CCC(=O)CC1CO1; broken C-C in O=C(O)CCC(=O)CC1CO1 94.6, Br-H in hydrogen bromide, Br 87.2; formed C-Br in O=C(O)Br 68.8, C-H in CCC(=O)CC1CO1 101.9; ΔH 181.8 - 170.7 = 11.1 kcal/mol

C#CCC(O)C=Cc1ccco1 + hydrogen, [H][H] -> (2-hydroxyethyl)acetylene, C#CCCO + 2-vinylfuran, C=Cc1ccco1; broken C-C in C#CCC(O)C=Cc1ccco1 100.5, H-H in hydrogen, [H][H] 104.1; formed C-H in (2-hydroxyethyl)acetylene, C#CCCO 95.8, C-H in 2-vinylfuran, C=Cc1ccco1 112.9; ΔH 204.6 - 208.7 = -4.1 kcal/mol

OCC1C=CCCC1 + hydrogen peroxide, OO -> OCC1CCCC=C1O + water, O; broken C-H in OCC1C=CCCC1 109.0, O-O in hydrogen peroxide, OO 50.1; formed C-O in OCC1CCCC=C1O 110.3, H-O in water, O 118.6; ΔH 159.1 - 228.9 = -69.8 kcal/mol